**Bond strengths (calculated, gas phase, 298.15 K, ±2 kJ/mol)**

Nc1ccc(C(F)Cc2ccccc2)cc1

bond,radicals formed,bond dissociation enthalpy (kJ/mol)
C-N,[NH2] (amino radical) + FC(Cc1ccccc1)c1cc[c]cc1,437
C-C,Nc1cc[c]cc1 + F[CH]Cc1ccccc1,443
C-F,Nc1ccc([CH]Cc2ccccc2)cc1 + [F] (fluorine atom),432
C-C,Nc1ccc([CH]F)cc1 + [CH2]c1ccccc1 (benzyl radical),287
C-C,[CH2]C(F)c1ccc(N)cc1 + [c]1ccccc1 (phenyl radical),441
N-H,[NH]c1ccc(C(F)Cc2ccccc2)cc1 + [H] (hydrogen atom),380
C-H,Nc1[c]cc(C(F)Cc2ccccc2)cc1 + [H] (hydrogen atom),473
C-H,Nc1c[c]c(C(F)Cc2ccccc2)cc1 + [H] (hydrogen atom),473
C-H,Nc1ccc([C](F)Cc2ccccc2)cc1 + [H] (hydrogen atom),371
C-H,Nc1ccc(C(F)[CH]c2ccccc2)cc1 + [H] (hydrogen atom),382
C-H,Nc1ccc(C(F)Cc2[c]cccc2)cc1 + [H] (hydrogen atom),471
C-H,Nc1ccc(C(F)Cc2c[c]ccc2)cc1 + [H] (hydrogen atom),471
C-H,Nc1ccc(C(F)Cc2cc[c]cc2)cc1 + [H] (hydrogen atom),472

O=CC1(C(=O)C2CCCC2)CCOC1

bond,radicals formed,bond dissociation enthalpy (kJ/mol)
C-C,[CH]=O (formyl radical) + O=C([C]1CCOC1)C1CCCC1,299
C-C,O=C[C]1CCOC1 + O=[C]C1CCCC1,296
C-C,O=[C]C1(C=O)CCOC1 + [CH]1CCCC1,343
C-H,O=[C]C1(C(=O)C2CCCC2)CCOC1 + [H] (hydrogen atom),375
C-H,O=CC1(C(=O)[C]2CCCC2)CCOC1 + [H] (hydrogen atom),360
C-H,O=CC1(C(=O)C2[CH]CCC2)CCOC1 + [H] (hydrogen atom),408
C-H,O=CC1(C(=O)C2C[CH]CC2)CCOC1 + [H] (hydrogen atom),411
C-H,O=CC1(C(=O)C2CCCC2)[CH]COC1 + [H] (hydrogen atom),416
C-H,O=CC1(C(=O)C2CCCC2)C[CH]OC1 + [H] (hydrogen atom),397
C-H,O=CC1(C(=O)C2CCCC2)[CH]OCC1 + [H] (hydrogen atom),384

NCN=CC=CBr

bond,radicals formed,bond dissociation enthalpy (kJ/mol)
C-N,[NH2] (amino radical) + [CH2]N=CC=CBr,293
C-N,[CH2]N + [N]=CC=CBr,304
C-C,[CH]=NCN + [CH]=CBr,430
C-Br,[CH]=CC=NCN + [Br] (bromine atom),337
N-H,[NH]CN=CC=CBr + [H] (hydrogen atom),424
C-H,N[CH]N=CC=CBr + [H] (hydrogen atom),287
C-H,NCN=[C]C=CBr + [H] (hydrogen atom),410
C-H,NCN=C[C]=CBr + [H] (hydrogen atom),446
C-H,NCN=CC=[C]Br + [H] (hydrogen atom),455

N#Cc1cc[nH]n1

bond,radicals formed,bond dissociation enthalpy (kJ/mol)
C-C,[C]#N + [c]1cc[nH]n1,573
C-H,N#Cc1[c]c[nH]n1 + [H] (hydrogen atom),511
C-H,N#Cc1c[c][nH]n1 + [H] (hydrogen atom),504
N-H,N#CC1=N[N]C=C1 + [H] (hydrogen atom),459

CC(=O)OCCCCCC(N)=O

bond,radicals formed,bond dissociation enthalpy (kJ/mol)
C-C,[CH3] (methyl radical) + NC(=O)CCCCCO[C]=O,398
C-O,C[C]=O (acetyl radical) + NC(=O)CCCCC[O],421
C-O,CC([O])=O + [CH2]CCCCC(N)=O,379
C-C,[CH2]OC(C)=O + [CH2]CCCC(N)=O,380
C-C,[CH2]COC(C)=O + [CH2]CCC(N)=O,384
C-C,[CH2]CCOC(C)=O + [CH2]CC(N)=O,380
C-C,[CH2]CCCOC(C)=O + [CH2]C(N)=O,366
C-C,[CH2]CCCCOC(C)=O + N[C]=O,372
C-N,CC(=O)OCCCCC[C]=O + [NH2] (amino radical),417
C-H,[CH2]C(=O)OCCCCCC(N)=O + [H] (hydrogen atom),419
C-H,CC(=O)O[CH]CCCCC(N)=O + [H] (hydrogen atom),417
C-H,CC(=O)OC[CH]CCCC(N)=O + [H] (hydrogen atom),404
C-H,CC(=O)OCC[CH]CCC(N)=O + [H] (hydrogen atom),407
C-H,CC(=O)OCCC[CH]CC(N)=O + [H] (hydrogen atom),407
C-H,CC(=O)OCCCC[CH]C(N)=O + [H] (hydrogen atom),396
N-H,CC(=O)OCCCCCC([NH])=O + [H] (hydrogen atom),474

CC(=O)NC1C(=O)OCC1[SiH3]

bond,radicals formed,bond dissociation enthalpy (kJ/mol)
C-C,[CH3] (methyl radical) + O=[C]NC1C(=O)OCC1[SiH3],381
C-N,C[C]=O (acetyl radical) + [NH]C1C(=O)OCC1[SiH3],412
C-N,CC([NH])=O + O=C1[CH]C([SiH3])CO1,383
C-Si,CC(=O)NC1[CH]COC1=O + [SiH3],364
C-H,[CH2]C(=O)NC1C(=O)OCC1[SiH3] + [H] (hydrogen atom),412
N-H,CC(=O)[N]C1C(=O)OCC1[SiH3] + [H] (hydrogen atom),458
C-H,CC(=O)N[C]1C(=O)OCC1[SiH3] + [H] (hydrogen atom),355
C-H,CC(=O)NC1C(=O)O[CH]C1[SiH3] + [H] (hydrogen atom),407
C-H,CC(=O)NC1[C]([SiH3])COC1=O + [H] (hydrogen atom),401
Si-H,CC(=O)NC1C(=O)OCC1[SiH2] + [H] (hydrogen atom),389

N#CC(N)CCl

bond,radicals formed,bond dissociation enthalpy (kJ/mol)
C-C,[C]#N + N[CH]CCl,449
C-N,N#C[CH]CCl + [NH2] (amino radical),331
C-C,N#C[CH]N + [CH2]Cl,300
C-Cl,[CH2]C(N)C#N + [Cl] (chlorine atom),354
C-H,N#C[C](N)CCl + [H] (hydrogen atom),342
N-H,N#CC([NH])CCl + [H] (hydrogen atom),434
C-H,N#CC(N)[CH]Cl + [H] (hydrogen atom),417

C=Cc1ccccc1NC(C)=O

bond,radicals formed,bond dissociation enthalpy (kJ/mol)
C-C,[CH]=C (vinyl radical) + CC(=O)Nc1[c]cccc1,480
C-N,C=Cc1[c]cccc1 + CC([NH])=O,450
C-N,C=Cc1ccccc1[NH] + C[C]=O (acetyl radical),337
C-C,C=Cc1ccccc1N[C]=O + [CH3] (methyl radical),367
C-H,[CH]=Cc1ccccc1NC(C)=O + [H] (hydrogen atom),467
C-H,C=[C]c1ccccc1NC(C)=O + [H] (hydrogen atom),417
C-H,C=Cc1[c]cccc1NC(C)=O + [H] (hydrogen atom),472
C-H,C=Cc1c[c]ccc1NC(C)=O + [H] (hydrogen atom),474
C-H,C=Cc1cc[c]cc1NC(C)=O + [H] (hydrogen atom),472
C-H,C=Cc1ccc[c]c1NC(C)=O + [H] (hydrogen atom),472
N-H,C=Cc1ccccc1[N]C(C)=O + [H] (hydrogen atom),398
C-H,[CH2]C(=O)Nc1ccccc1C=C + [H] (hydrogen atom),409